# Reaction enthalpies from bond strengths, computed (isolated molecules, 298.15 K, bond dissociation enthalpies in kJ/mol, from a machine-learned potential, ±1.9 kJ/mol)

COC1CN1CC#N + C → CC#N + COC1CN1C: ΔH 2.4 kJ/mol
  broken: C-C in COC1CN1CC#N 476.9, C-H in C 438.0
  formed: C-C in CC#N 511.7, C-H in COC1CN1C 400.8

COCN1CC1 + O → ON1CC1 + COC: ΔH 172.9 kJ/mol
  broken: N-C in COCN1CC1 329.4, O-H in O 496.4
  formed: N-O in ON1CC1 250.9, C-H in COC 402.0